Calculated positions (Å) and forces (meV/Å, ±9), distorted molecules. Atoms in the order of the SMILES, hydrogens last

COc1ccc([C@H]2N[C@@H]2C(C)C)cc1

Energy above the relaxed shape: 609 meV

atom x y z Fx Fy Fz
C1 -1.738 -1.972 -4.602 308 -2447 -637
O2 -2.249 -2.325 -3.335 -222 25 -76
C3 -1.777 -1.621 -2.286 -712 -370 1775
C4 -0.793 -0.665 -2.329 -344 -124 -998
C5 -0.410 0.006 -1.181 -367 -891 498
C6 -0.936 -0.342 0.035 -933 -418 1420
C7 -0.536 0.334 1.313 852 185 -415
N8 0.050 -0.454 2.417 -290 1148 419
C9 0.913 0.478 1.663 97 -1777 -1432
C10 1.474 1.644 2.343 209 618 2937
C11 1.897 2.715 1.394 -614 461 -161
C12 2.656 1.237 3.303 -1385 -3201 -3657
C13 -1.958 -1.355 0.120 1875 2031 -572
C14 -2.373 -1.942 -1.011 -64 -921 -2467
H15 -0.645 -2.160 -4.626 -541 73 -167
H16 -2.260 -2.662 -5.335 732 932 862
H17 -1.927 -0.966 -4.846 -331 1302 -266
H18 -0.350 -0.408 -3.270 220 141 -227
H19 0.351 0.723 -1.262 837 958 90
H20 -1.180 1.141 1.649 -62 -143 83
H21 0.189 -1.390 2.107 220 -752 -337
H22 1.639 -0.023 0.965 -825 513 534
H23 0.687 2.048 3.034 404 -228 -641
H24 1.042 3.063 0.810 125 41 -105
H25 2.311 3.551 1.926 83 488 297
H26 2.666 2.380 0.736 535 -408 -670
H27 3.029 2.020 3.816 1210 2557 1704
H28 2.315 0.436 3.941 -110 -21 428
H29 3.440 0.770 2.649 -324 549 612
H30 -2.388 -1.590 1.046 -453 -304 1193
H31 -3.123 -2.719 -1.004 -131 -17 -27

NCNC(=O)NCCO

Energy above the relaxed shape: 8347 meV

atom x y z Fx Fy Fz
N1 2.003 2.025 0.280 -16167 -4755 1857
C2 0.902 2.146 -0.899 2765 -6117 3552
N3 -0.410 1.895 -0.387 17351 -13921 11555
C4 -0.796 0.505 0.005 -6271 4484 -1901
O5 -2.118 0.370 -0.033 5293 -1109 408
N6 0.169 -0.307 0.336 -4086 -1882 -1273
C7 -0.050 -1.605 0.841 -5973 2935 4894
C8 -0.898 -2.444 0.081 2711 -10118 -6811
O9 -2.272 -2.574 -0.185 520 5908 1145
H10 2.724 2.099 -0.091 15113 1637 -7301
H11 1.850 2.604 0.983 -858 3349 3589
H12 1.367 1.306 -1.577 -1333 1665 677
H13 0.921 3.045 -1.292 171 4265 -2162
H14 -0.975 2.272 -0.765 -16957 10731 -10821
H15 0.944 0.167 0.444 5616 2433 934
H16 -0.930 -1.448 1.805 2661 -123 -1562
H17 0.793 -1.993 1.263 2085 -1301 632
H18 -0.687 -3.745 0.290 96 3812 296
H19 -0.310 -2.538 -1.061 -1413 653 2376
H20 -2.382 -1.518 -0.250 -1324 -2547 -81

CO[C@H](O)/C=C\Br

Energy above the relaxed shape: 257 meV

atom x y z Fx Fy Fz
C1 -1.463 -1.337 -1.007 -1452 779 1480
O2 -0.279 -0.586 -1.004 60 348 694
C3 -0.154 0.198 0.183 -61 863 -2337
O4 -1.101 1.241 0.209 -14 988 -1115
C5 1.216 0.753 0.106 2235 -394 2199
C6 2.125 0.672 1.139 -1017 878 -2607
Br7 1.800 -0.049 2.796 -173 -373 730
H8 -2.383 -0.696 -0.979 821 -286 -53
H9 -1.494 -1.889 -1.898 104 -863 -1049
H10 -1.542 -1.996 -0.116 258 141 -492
H11 -0.360 -0.394 1.038 -34 -515 877
H12 -0.919 1.866 -0.553 -204 -1247 1361
H13 1.576 1.207 -0.821 -360 -177 243
H14 3.115 1.102 1.031 -161 -140 68

OB(O)C1=CCC[C@H]1C1CC1

Energy above the relaxed shape: 595 meV

atom x y z Fx Fy Fz
O1 0.418 -2.910 0.231 3400 -592 2566
B2 0.912 -1.838 0.942 297 207 16
O3 2.043 -1.986 1.727 -1299 1014 -599
C4 0.252 -0.429 0.899 -1499 -1578 -1826
C5 0.637 0.608 1.589 -864 2161 500
C6 -0.281 1.816 1.408 300 317 764
C7 -1.519 1.196 0.779 536 171 -1809
C8 -1.009 -0.043 0.027 146 -2284 1879
C9 -0.671 0.190 -1.407 -2089 -157 -1105
C10 0.515 0.946 -1.811 -961 402 -3225
C11 0.395 -0.533 -2.204 818 277 2404
H12 -0.306 -2.742 -0.277 -2924 852 -2003
H13 2.303 -2.882 1.716 632 -1438 66
H14 1.474 0.645 2.220 1040 -47 758
H15 -0.532 2.338 2.359 337 -400 -531
H16 0.218 2.560 0.771 -209 -112 30
H17 -2.234 0.915 1.510 -562 -274 770
H18 -2.013 1.810 0.030 -117 475 233
H19 -1.798 -0.879 0.098 1036 1030 -203
H20 -1.609 0.383 -1.986 965 -46 378
H21 0.393 1.681 -2.660 268 -855 1231
H22 1.170 1.204 -1.058 1471 451 1262
H23 0.210 -0.789 -3.204 -276 -144 -1048
H24 1.044 -1.237 -1.649 -445 568 -510